Geometry (calculated, isolated molecules, Å, at the energy minimum):

43
C12H22N4O3SSi
C -0.5556 2.8780 -0.4807
H -1.6087 0.5756 0.5025
H 2.6658 1.4037 -1.6926
H 2.0087 -1.1478 -4.1273
C 2.7363 0.3642 -1.3708
H 1.4521 -1.1826 2.6596
H 1.7145 -2.4511 -0.1846
H -2.1723 1.1205 -1.8168
C 0.0213 -0.5125 1.2711
H 0.5986 -3.0105 -1.4257
C 1.1610 -0.4170 1.9565
N -2.6874 -0.3920 5.8624
H -1.6053 3.0073 -0.2006
H 1.8116 0.4353 1.8246
O -0.2354 -2.8364 2.4339
H 3.6120 -0.0722 -1.8566
H 1.1577 1.8069 0.2326
C 1.4854 -2.3999 -1.2491
H 0.2503 -1.2324 -4.0548
H -0.0140 2.1727 1.4899
H -1.0608 -0.9175 -1.2665
H 0.5632 2.3926 -2.2536
H -0.0721 3.8475 -0.3538
C -0.4489 -0.0122 -1.1942
H -3.1059 -1.3931 2.2811
C -1.1131 1.0469 -2.0899
N -2.1644 -1.2289 2.6028
H 1.0564 0.3351 -4.1310
O -1.3156 -0.4009 5.8284
C 1.1200 -0.6699 -3.7112
C 0.0889 1.8566 0.4496
N -3.1204 -0.6969 4.7220
C -0.5387 0.4713 0.2749
H -0.9880 3.1450 -2.5781
H 2.3185 -2.8559 -1.7877
H 2.9238 0.3518 -0.2969
Si 1.2270 -0.6448 -1.8426
H -1.0854 0.7293 -3.1321
C -0.4826 2.4246 -1.9334
N -0.8963 -0.7335 4.5662
O -1.7107 -2.3329 0.4992
S -0.9779 -1.9152 1.6481
C -2.0133 -0.9092 3.9252

Structure: C=C([C@H]1CCCC[C@H]1[Si](C)(C)C)S(=O)(=O)Nc1nnon1

27
C9H14N2OS
H -0.9949 0.8293 3.6064
H 1.7198 0.8572 -0.8182
C -2.3288 1.2972 0.5327
H 2.4621 -0.2438 0.3606
C 0.5883 -0.9678 -0.4013
S 2.9880 -0.8444 -1.8653
H 0.5598 -0.5580 2.2838
H 0.0341 -2.7410 0.4280
H 2.1654 0.9111 -3.2588
C -0.3879 -0.1499 0.4090
N -3.0317 2.2405 2.6554
H -3.1032 1.9877 3.6269
C -1.4421 0.5210 -0.2038
H 2.5977 -0.5660 -4.1591
H -3.9426 2.3644 2.2459
C -2.1789 1.4180 1.9142
H -1.5836 0.4294 -1.2740
H 1.0642 -0.5082 -3.2551
H -3.1447 1.8067 0.0364
C -0.2425 -0.0262 1.7909
C 2.0995 -0.1753 -3.2757
H 0.1440 -1.1206 -1.3935
H 1.4988 -2.7757 -0.3106
O 2.7953 -2.3197 -1.9216
C 1.8965 -0.1902 -0.5696
C -1.1227 0.7462 2.5344
N 0.8903 -2.2217 0.2823

Structure: C[S@](=O)C[C@@H](N)c1ccc(N)cc1

13
C5H7N
H -1.4802 0.8547 -0.4403
C 0.8250 0.3304 1.0540
H 0.4693 -0.0226 -1.6967
H -0.1949 -1.7186 -1.5912
H -0.1466 -1.5951 0.8909
C -0.1160 -0.7410 -1.1424
C -0.0731 -0.6602 0.3529
C 0.9976 2.5443 -0.2877
N 0.9328 1.5561 0.3348
C -1.2994 -0.2079 -0.3788
H 0.4388 0.5611 2.0460
H -2.1821 -0.8237 -0.3080
H 1.8288 -0.0774 1.1663

Structure: [C-]#[N+]CC1CC1

10
C3H3ClN2S
C -0.0883 0.4922 0.4922
H -1.8924 -0.7491 0.2253
S -0.4657 1.8225 1.5644
H 1.9627 0.8812 0.1527
C -0.8532 -0.5600 0.0327
N 1.1589 0.2995 -0.0008
Cl -0.2956 -2.7576 -1.5840
H -0.8409 2.6879 0.6139
N 1.2676 -0.8007 -0.7599
C 0.0471 -1.3159 -0.7365

Structure: Sc1cc(Cl)n[nH]1

35
C13H14N4O3S
C -0.6713 -3.1085 -0.0483
C 0.6890 -0.7088 -0.2994
C -0.4193 1.1441 1.9182
C 1.3106 -1.8099 0.2833
H -2.3016 -2.1320 -1.0212
H -2.7330 -0.4772 -2.4699
H 2.9231 2.6170 -1.9511
H 3.6507 2.4908 -0.4469
H -1.8404 0.8457 3.4947
C 0.6371 -3.0224 0.4197
O -1.1269 0.2886 -1.3999
O 3.8895 -0.1513 -0.3478
C -0.1392 1.8869 0.7760
H -3.1031 0.0760 -0.8129
H -2.9131 3.8044 0.8612
C -1.5982 1.4110 2.6042
H 2.3263 -1.7108 0.6414
H -0.8390 3.4886 -0.4742
C -1.2929 -2.0219 -0.6550
N 3.5146 2.0597 -1.3507
H 0.2597 0.3791 2.2658
C -2.1910 3.0496 1.1450
C -0.6176 -0.8153 -0.7942
H -2.7404 1.2576 -2.0912
N 1.0516 1.7288 0.0386
C -1.0370 2.8794 0.3954
H -1.2161 -4.0379 0.0545
C -2.5083 0.2699 -1.7072
O 2.7452 0.0542 -2.5505
H 2.2484 -4.0849 1.0323
S 2.9962 0.5267 -1.2313
H 0.8887 -4.9983 0.7948
C 1.4037 0.5850 -0.3871
N 1.2424 -4.0992 1.0780
N -2.4882 2.3351 2.2358

Structure: COc1ccc(N)cc1/C(=N\c1ccncc1)S(N)(=O)=O

10
C3H4ClFO
H 0.3233 2.1639 0.1665
O 1.8891 0.9614 -0.2874
Cl -0.3646 -0.6562 2.0770
H -0.2061 -0.1451 -1.5596
F -1.5850 0.7171 -0.3824
H 0.7688 -1.5181 0.2052
H -0.9918 -1.7911 0.1183
C 0.7139 1.1930 -0.1763
C -0.2116 -1.0750 0.3545
C -0.3360 0.1501 -0.5157

Structure: O=C[C@H](F)CCl